Calculated bonds broken and formed (gas phase, 298.15 K, bond dissociation enthalpies in kJ/mol, ±2 kJ/mol)

CSNC(O)C(=O)O + O → O=C(O)O + CSNCO: ΔH -3.5 kJ/mol
  broken: C-C in CSNC(O)C(=O)O 363.5, O-H in O 496.4
  formed: C-O in O=C(O)O 465.2, C-H in CSNCO 398.2